Deprotonation enthalpies (computed, isolated molecules, 298.15 K, ±2 kJ/mol):

COCN(C)C(=O)CC(F)(F)F:

| ion formed | atom | deprotonation enthalpy (kJ/mol) |
| --- | --- | --- |
| COCN(C)C(=O)[CH-]C(F)(F)F | C | 1468 |

COCN(C)C(=O)CC(N)=O:

| ion formed | atom | deprotonation enthalpy (kJ/mol) |
| --- | --- | --- |
| COCN(C)C(=O)[CH-]C(N)=O | C | 1443 |
| COCN(C)C(=O)CC([NH-])=O | N | 1469 |